Relaxed molecules: computed positions (Å); atoms in the order of the SMILES, hydrogens last

15
C3H10N2
C 1.574 0.261 -0.578
N 0.173 0.416 -0.234
C -0.655 -0.268 -1.209
C -0.066 -0.090 1.115
N -1.358 0.227 1.672
H 1.895 -0.793 -0.584
H 1.755 0.674 -1.569
H 2.192 0.803 0.137
H -0.450 -1.350 -1.240
H -0.466 0.146 -2.198
H -1.708 -0.120 -0.981
H 0.702 0.344 1.756
H 0.054 -1.184 1.149
H -1.547 1.214 1.558
H -2.094 -0.282 1.206

SMILES: CN(C)CN

23
C6H12NO3P
C -1.201 -0.221 -2.489
P 0.393 0.278 -1.732
C 1.408 -1.120 -2.335
N 0.233 -0.189 -0.097
C 0.010 0.816 0.902
C -1.449 1.252 0.998
O -2.372 0.737 0.430
O -1.589 2.311 1.822
C 0.460 0.349 2.275
C 1.530 -0.627 2.430
O 0.152 -1.009 2.582
H -1.446 -1.258 -2.258
H -1.130 -0.109 -3.572
H -1.999 0.418 -2.121
H 0.968 -2.080 -2.058
H 1.479 -1.070 -3.422
H 2.411 -1.053 -1.919
H -0.285 -1.036 0.101
H 0.586 1.709 0.645
H -2.531 2.516 1.849
H 0.265 1.046 3.082
H 2.101 -0.638 3.348
H 2.006 -1.019 1.543

SMILES: CP(C)N[C@@H](C(=O)O)[C@@H]1CO1

27
C8H17NO
C 0.734 0.187 2.414
N 1.073 -0.659 1.287
C 0.249 -0.833 0.328
C 0.649 -1.750 -0.801
C 2.007 -2.403 -0.625
O 3.052 -1.454 -0.554
C -1.107 -0.176 0.196
C -1.032 1.316 -0.156
C -0.284 1.548 -1.464
C -2.436 1.900 -0.227
H 1.075 -0.302 3.324
H 1.280 1.128 2.330
H -0.329 0.414 2.514
H -0.122 -2.521 -0.899
H 0.628 -1.179 -1.733
H 2.221 -3.041 -1.481
H 1.995 -3.031 0.271
H 2.857 -0.956 0.250
H -1.671 -0.298 1.123
H -1.672 -0.689 -0.586
H -0.486 1.827 0.640
H -0.785 1.033 -2.287
H -0.254 2.610 -1.706
H 0.743 1.186 -1.414
H -3.013 1.413 -1.015
H -2.971 1.762 0.713
H -2.405 2.967 -0.446

SMILES: C/N=C(/CCO)CC(C)C